# Isomers, computed (gas phase, 298.15 K)

## C12H7F3N4O2 (±0.3 kcal/mol)

| isomer | relative enthalpy (kcal/mol) |
| --- | --- |
| Cc1cccc(OC(F)(F)F)c1/C(C#N)=C\c1nnno1 | 0.0 |
| Cc1cccc(OC(F)(F)F)c1/C(C#N)=C/c1nnno1 | 1.2 |

## C4H7NOS (±0.3 kcal/mol)

| isomer | relative enthalpy (kcal/mol) |
| --- | --- |
| CC(=O)C(=S)CN | 0.0 |
| C[S@@](=O)CCC#N | 6.4 |
| C=C[C@@H](S)OC=N | 8.9 |
| C1N[C@@H]2OC[C@@H]2S1 | 9.8 |
| C=C/C=N/[S@@](C)=O | 18.8 |

## C9H7F3O2 (±0.2 kcal/mol)

| isomer | relative enthalpy (kcal/mol) |
| --- | --- |
| O/C=C\c1cccc(OC(F)(F)F)c1 | 0.0 |
| O/C=C/c1cccc(OC(F)(F)F)c1 | 1.0 |

## C12H15N3O2S (±0.8 kcal/mol)

| isomer | relative enthalpy (kcal/mol) |
| --- | --- |
| CSc1cc[nH]c1[C@@H](C)COC(=O)n1ccnc1 | 0.0 |
| N#Cc1ncccc1S(=O)(=O)NC1CCCCC1 | 13.5 |
| CNc1cccc(Cn2ccnc2S(C)(=O)=O)c1 | 16.4 |
| O=S(=O)(NC1CCCC1)c1cccc2c[nH]nc12 | 17.0 |
| CC(C)(C)c1c(NO)sc2cc(C(N)=O)ncc12 | 17.1 |
| NC(=O)[C@@H]1C[C@@H]2S[C@@H]2C[C@H]1COc1cccnn1 | 21.9 |
| CS[C@@]1(NN)C[C@@H]1/N=C/c1cccc(C(=O)O)c1 | 37.3 |
| CS[C@@H]1[C@@H](/C=N\O)[C@]1(C)C(=O)Nc1cccnc1 | 48.4 |
| C=Cc1cnc(C)c(S(=O)(=O)CC#N)c1N(C)C | 48.8 |
| CCOc1nc2nonc2cc1C[C@@H]1CCCS1 | 53.6 |
| C#Cn1ncnc1SCC1(C(=O)OC)CCCC1 | 54.9 |
| O/N=C\[C@@H]1CCS[C@@H]2C[C@]12[C@H](O)c1cnccn1 | 65.1 |

## C10H9NO3S (±0.2 kcal/mol)

| isomer | relative enthalpy (kcal/mol) |
| --- | --- |
| C#C[C@@]1(OC(=O)c2ccon2)CS[C@H]1C | 0.0 |
| C#C[C@@]1(OC(=O)c2ccon2)CS[C@@H]1C | 0.8 |

## C8H15N3O3SSi (±0.3 kcal/mol)

| isomer | relative enthalpy (kcal/mol) |
| --- | --- |
| CO[C@@H](/C=N\O)[Si@@](C)(CN)c1ncsc1O | 0.0 |
| CO[C@@H](/C=N/O)[Si@](C)(CN)c1ncsc1O | 1.2 |
| CO[C@@H](/C=N\O)[Si@](C)(CN)c1ncsc1O | 2.7 |
| CO[C@@H](/C=N/O)[Si@@](C)(CN)c1ncsc1O | 3.5 |

## C10H18O (±0.2 kcal/mol)

| isomer | relative enthalpy (kcal/mol) |
| --- | --- |
| C=C[C@@H]1C[C@H](CC)C[C@H]1OC | 0.0 |
| C=C[C@@H]1C[C@H](CC)C[C@@H]1OC | 0.2 |
| C=C[C@@H]1C[C@@H](CC)C[C@@H]1OC | 0.4 |
| C=C[C@@H]1C[C@@H](CC)C[C@H]1OC | 0.8 |

## C11H23NO2Si (±0.2 kcal/mol)

| isomer | relative enthalpy (kcal/mol) |
| --- | --- |
| C[C@@H]1C[C@@H]([Si](C)(C)C)O[C@H]2NCOC[C@H]12 | 0.0 |
| C[C@@H]1C[C@@H]([Si](C)(C)C)O[C@@H]2NCOC[C@@H]12 | 1.1 |
| C[C@@H]1C[C@@H]([Si](C)(C)C)O[C@@H]2NCOC[C@H]12 | 2.9 |
| C[C@@H]1C[C@@H]([Si](C)(C)C)O[C@H]2NCOC[C@@H]12 | 4.4 |